# Bond dissociation enthalpies (computed, gas phase, 298.15 K, some bonds left out, from a machine-learned potential, ±1.9 kJ/mol)

## NCC1CC(Cc2ccccc2)CO1

bond  radicals formed                                 bond dissociation enthalpy (kJ/mol)
C-H   NCC1CC(Cc2cc[c]cc2)CO1 + hydrogen atom, [H]     472
C-H   NCC1CC(Cc2[c]cccc2)CO1 + hydrogen atom, [H]     471
C-H   NCC1CC(Cc2c[c]ccc2)CO1 + hydrogen atom, [H]     470
C-C   [CH2]C1COC(CN)C1 + phenyl radical, [c]1ccccc1   431
N-H   [NH]CC1CC(Cc2ccccc2)CO1 + hydrogen atom, [H]    423
C-H   NCC1[CH]C(Cc2ccccc2)CO1 + hydrogen atom, [H]    415
C-H   NCC1C[C](Cc2ccccc2)CO1 + hydrogen atom, [H]     407
C-H   NCC1CC(Cc2ccccc2)[CH]O1 + hydrogen atom, [H]    393
C-H   NC[C]1CC(Cc2ccccc2)CO1 + hydrogen atom, [H]     393
C-H   N[CH]C1CC(Cc2ccccc2)CO1 + hydrogen atom, [H]    387
C-H   NCC1CC([CH]c2ccccc2)CO1 + hydrogen atom, [H]    368
C-N   amino radical, [NH2] + [CH2]C1CC(Cc2ccccc2)CO1  367
C-C   [CH2]N + [CH]1CC(Cc2ccccc2)CO1                  333
C-C   NCC1C[CH]CO1 + benzyl radical, [CH2]c1ccccc1    319

## NCC1CC(Cl)CO1

bond  radicals formed                          bond dissociation enthalpy (kJ/mol)
N-H   [NH]CC1CC(Cl)CO1 + hydrogen atom, [H]    422
C-H   NCC1[CH]C(Cl)CO1 + hydrogen atom, [H]    409
C-H   NCC1C[C](Cl)CO1 + hydrogen atom, [H]     407
C-H   NC[C]1CC(Cl)CO1 + hydrogen atom, [H]     394
C-H   N[CH]C1CC(Cl)CO1 + hydrogen atom, [H]    389
C-H   NCC1CC(Cl)[CH]O1 + hydrogen atom, [H]    380
C-N   amino radical, [NH2] + [CH2]C1CC(Cl)CO1  368
C-Cl  NCC1C[CH]CO1 + chlorine atom, [Cl]       350
C-C   [CH2]N + ClC1C[CH]OC1                    337

## NCC1CC(F)CO1

bond  radicals formed                         bond dissociation enthalpy (kJ/mol)
C-F   NCC1C[CH]CO1 + fluorine atom, [F]       475
C-H   NCC1C[C](F)CO1 + hydrogen atom, [H]     423
N-H   [NH]CC1CC(F)CO1 + hydrogen atom, [H]    423
C-H   NCC1[CH]C(F)CO1 + hydrogen atom, [H]    417
C-H   NC[C]1CC(F)CO1 + hydrogen atom, [H]     395
C-H   NCC1CC(F)[CH]O1 + hydrogen atom, [H]    387
C-H   N[CH]C1CC(F)CO1 + hydrogen atom, [H]    385
C-N   amino radical, [NH2] + [CH2]C1CC(F)CO1  367
C-C   [CH2]N + FC1C[CH]OC1                    338

## NCC1CC(N)CO1

bond  radicals formed                         bond dissociation enthalpy (kJ/mol)
N-H   [NH]CC1CC(N)CO1 + hydrogen atom, [H]    421
N-H   [NH]C1COC(CN)C1 + hydrogen atom, [H]    415
C-H   NCC1[CH]C(N)CO1 + hydrogen atom, [H]    412
C-H   NCC1CC(N)[CH]O1 + hydrogen atom, [H]    392
C-H   NC[C]1CC(N)CO1 + hydrogen atom, [H]     388
C-H   NCC1C[C](N)CO1 + hydrogen atom, [H]     386
C-H   N[CH]C1CC(N)CO1 + hydrogen atom, [H]    385
C-N   amino radical, [NH2] + [CH2]C1CC(N)CO1  367
C-N   NCC1C[CH]CO1 + amino radical, [NH2]     355
C-C   [CH2]N + NC1C[CH]OC1                    331

## NCC1CC(O)CO1

bond  radicals formed                         bond dissociation enthalpy (kJ/mol)
O-H   NCC1CC([O])CO1 + hydrogen atom, [H]     458
N-H   [NH]CC1CC(O)CO1 + hydrogen atom, [H]    423
C-H   NCC1C[C](O)CO1 + hydrogen atom, [H]     422
C-H   NCC1[CH]C(O)CO1 + hydrogen atom, [H]    416
C-O   NCC1C[CH]CO1 + hydroxyl radical, [OH]   411
C-H   NC[C]1CC(O)CO1 + hydrogen atom, [H]     396
C-H   N[CH]C1CC(O)CO1 + hydrogen atom, [H]    395
C-H   NCC1CC(O)[CH]O1 + hydrogen atom, [H]    395
C-N   amino radical, [NH2] + [CH2]C1CC(O)CO1  382
C-C   [CH2]N + OC1C[CH]OC1                    347

## NCC1CC(S)CO1

bond  radicals formed                         bond dissociation enthalpy (kJ/mol)
N-H   [NH]CC1CC(S)CO1 + hydrogen atom, [H]    423
C-H   NCC1[CH]C(S)CO1 + hydrogen atom, [H]    413
C-H   NC[C]1CC(S)CO1 + hydrogen atom, [H]     394
C-H   NCC1C[C](S)CO1 + hydrogen atom, [H]     392
C-H   NCC1CC(S)[CH]O1 + hydrogen atom, [H]    389
C-H   N[CH]C1CC(S)CO1 + hydrogen atom, [H]    389
C-N   amino radical, [NH2] + [CH2]C1CC(S)CO1  369
S-H   NCC1CC([S])CO1 + hydrogen atom, [H]     366
C-C   [CH2]N + SC1C[CH]OC1                    335
C-S   NCC1C[CH]CO1 + sulfanyl radical, [SH]   307

## NCC1CC([N+](=O)[O-])CO1

bond  radicals formed                                    bond dissociation enthalpy (kJ/mol)
N-H   [NH]CC1CC([N+](=O)[O-])CO1 + hydrogen atom, [H]    424
C-H   NCC1[CH]C([N+](=O)[O-])CO1 + hydrogen atom, [H]    416
C-H   NC[C]1CC([N+](=O)[O-])CO1 + hydrogen atom, [H]     396
C-H   NCC1C[C]([N+](=O)[O-])CO1 + hydrogen atom, [H]     395
C-H   N[CH]C1CC([N+](=O)[O-])CO1 + hydrogen atom, [H]    386
C-H   NCC1CC([N+](=O)[O-])[CH]O1 + hydrogen atom, [H]    384
C-N   amino radical, [NH2] + [CH2]C1CC([N+](=O)[O-])CO1  368
C-C   [CH2]N + O=[N+]([O-])C1C[CH]OC1                    340
C-N   NCC1C[CH]CO1 + O=[N+][O-]                          254

## NCC1COC(Br)C1

bond  radicals formed                          bond dissociation enthalpy (kJ/mol)
N-H   [NH]CC1COC(Br)C1 + hydrogen atom, [H]    418
C-H   NC[C]1COC(Br)C1 + hydrogen atom, [H]     407
C-H   NCC1CO[C](Br)C1 + hydrogen atom, [H]     405
C-H   NCC1[CH]OC(Br)C1 + hydrogen atom, [H]    400
C-H   N[CH]C1COC(Br)C1 + hydrogen atom, [H]    385
C-N   amino radical, [NH2] + [CH2]C1COC(Br)C1  360
C-C   [CH2]N + BrC1C[CH]CO1                    340
C-Br  NCC1C[CH]OC1 + bromine atom, [Br]        292